# Geometry and vibrations (calculated, gas phase, Å, at the energy minimum)

## O=C[C@]1(CCC[C@H]2S[C@H]2S)CS[C@@H](OC(F)(F)F)C1, C11H15F3O2S3

34
C11H15F3O2S3
O 3.2127 0.3465 2.3131
C 2.0317 0.5652 2.4136
C 0.9423 -0.2209 1.7144
C -0.0217 0.7714 1.0474
C 0.5655 1.5103 -0.1483
C -0.3620 2.5904 -0.7048
C -1.6609 2.0240 -1.2152
S -2.6059 2.9874 -2.4381
C -1.7666 1.3922 -2.5578
S -0.3879 1.3515 -3.6949
C 0.1904 -1.0401 2.7781
S -0.5999 -2.4254 1.8962
C 0.4348 -2.2512 0.4194
O -0.3012 -1.7084 -0.7053
C -0.8842 -2.6184 -1.4975
F -1.6961 -3.4429 -0.8346
F 0.0089 -3.3877 -2.1310
F -1.5917 -1.9738 -2.4123
C 1.5330 -1.2698 0.7765
H 1.6627 1.3850 3.0599
H -0.9217 0.2299 0.7554
H -0.3267 1.4982 1.8087
H 0.7905 0.8028 -0.9469
H 1.5133 1.9782 0.1332
H 0.1355 3.1123 -1.5208
H -0.5828 3.3309 0.0673
H -2.3038 1.5750 -0.4668
H -2.4340 0.5471 -2.6540
H 0.0150 0.1139 -3.3710
H -0.5804 -0.4561 3.2779
H 0.8750 -1.4426 3.5240
H 0.8236 -3.2234 0.1280
H 2.3188 -1.8059 1.3088
H 1.9737 -0.8456 -0.1227

Frequencies (harmonic, cm-1): 27, 31, 39, 43, 50, 54, 76, 105, 127, 149, 162, 184, 197, 211, 242, 250, 274, 281, 303, 325, 374, 393, 418, 443, 481, 508, 542, 570, 609, 633, 635, 665, 669, 691, 721, 749, 762, 783, 812, 850, 870, 902, 914, 939, 950, 974, 996, 1002, 1016, 1048, 1068, 1074, 1095, 1104, 1127, 1150, 1179, 1196, 1200, 1232, 1248, 1258, 1268, 1288, 1297, 1298, 1311, 1324, 1336, 1366, 1380, 1402, 1404, 1416, 1420, 1479, 1486, 1492, 1499, 1504, 1778, 2676, 2909, 3011, 3029, 3044, 3058, 3075, 3086, 3099, 3108, 3119, 3120, 3135, 3144, 3174
Zero-point energy: 159.4 kcal/mol
Entropy at 298.15 K (vibrations below 60 cm^-1 counted as 60): 618.7 J/(mol K)
Rotational constants (GHz): 0.333, 0.217, 0.159

## O=C[C@]1(CCO)CC[C@](Cn2ccnc2)(Oc2cn[nH]c2)N1, C14H19N5O3

41
C14H19N5O3
O -3.0747 -0.2202 2.7635
C -2.4064 -0.4667 1.7907
C -1.5174 0.5385 1.0742
C -1.3074 1.7607 1.9641
C -0.3190 2.7846 1.4420
O 0.9880 2.2667 1.6702
C -2.1910 0.8619 -0.2920
C -1.0914 0.6362 -1.3237
C -0.2417 -0.4481 -0.6710
C 1.1744 -0.6139 -1.2283
N 1.9994 0.5694 -1.1235
C 1.9980 1.6556 -1.9693
C 2.8684 2.5554 -1.4202
N 3.4077 2.0534 -0.2571
C 2.8682 0.8631 -0.1208
O -0.9615 -1.6626 -0.9433
C -0.4381 -2.8335 -0.4662
C 0.0252 -3.1937 0.8199
N 0.3875 -4.4749 0.8466
N 0.1489 -4.9268 -0.3909
C -0.3414 -3.9802 -1.2238
N -0.2534 -0.1571 0.7420
H -2.4074 -1.4702 1.3276
H -2.2795 2.2285 2.1176
H -0.9641 1.4372 2.9480
H -0.4735 2.9847 0.3767
H -0.4501 3.7254 1.9809
H 1.6461 2.7698 1.1804
H -2.5865 1.8758 -0.3029
H -3.0214 0.1793 -0.4754
H -1.4634 0.3316 -2.2999
H -0.4849 1.5337 -1.4345
H 1.0933 -0.9004 -2.2758
H 1.6714 -1.4232 -0.6963
H 1.4092 1.6734 -2.8682
H 3.1502 3.5216 -1.8000
H 3.0533 0.1762 0.6884
H 0.1181 -2.5829 1.6978
H 0.3359 -5.8885 -0.6008
H -0.5972 -4.1762 -2.2489
H 0.5284 0.4362 1.0022

Frequencies (harmonic, cm-1): 31, 35, 43, 47, 64, 68, 104, 118, 130, 145, 178, 187, 218, 241, 261, 271, 293, 343, 351, 370, 394, 425, 436, 448, 468, 508, 533, 584, 618, 638, 665, 676, 692, 698, 730, 745, 750, 758, 785, 792, 842, 850, 874, 876, 886, 890, 915, 924, 936, 952, 962, 983, 1018, 1024, 1029, 1050, 1056, 1072, 1090, 1097, 1120, 1130, 1138, 1151, 1165, 1172, 1192, 1238, 1240, 1252, 1265, 1277, 1286, 1296, 1318, 1324, 1332, 1343, 1357, 1382, 1384, 1393, 1397, 1410, 1414, 1432, 1447, 1472, 1484, 1486, 1502, 1508, 1512, 1534, 1541, 1545, 1613, 1779, 2942, 3011, 3050, 3057, 3066, 3073, 3074, 3108, 3112, 3130, 3133, 3250, 3256, 3278, 3279, 3290, 3482, 3691, 3794
Zero-point energy: 211.7 kcal/mol
Entropy at 298.15 K (vibrations below 60 cm^-1 counted as 60): 607.0 J/(mol K)
Rotational constants (GHz): 0.371, 0.254, 0.183

## O=C[C@]1(CCO)CC[C@@](Cn2ccnc2)(Oc2cn[nH]c2)N1, C14H19N5O3

41
C14H19N5O3
O -1.7537 -0.9166 3.0953
C -1.6057 0.2697 2.9196
C -0.7946 0.8445 1.7715
C 0.0993 1.9944 2.2329
C 1.1327 1.5812 3.2526
O 0.4288 1.1705 4.4222
C -1.8125 1.3304 0.7018
C -1.8724 0.1690 -0.2827
C -0.4360 -0.3390 -0.2470
C -0.2342 -1.7668 -0.7462
N -0.7006 -1.9564 -2.0988
C -1.9810 -2.2722 -2.4921
C -1.9599 -2.2654 -3.8587
N -0.7024 -1.9508 -4.3197
C 0.0187 -1.7710 -3.2382
O 0.2822 0.5948 -1.0577
C 1.6370 0.4689 -1.1611
C 2.6213 0.0258 -0.2492
N 3.8394 0.1323 -0.7800
N 3.6383 0.6430 -1.9993
C 2.3329 0.8580 -2.2858
N -0.0215 -0.2317 1.1385
H -2.1174 1.0105 3.5524
H 0.6032 2.3953 1.3517
H -0.5225 2.7905 2.6520
H 1.7937 2.4208 3.4784
H 1.7331 0.7616 2.8535
H 1.0263 0.6868 4.9937
H -2.7828 1.5767 1.1335
H -1.4240 2.2232 0.2146
H -2.1920 0.4534 -1.2821
H -2.5281 -0.6184 0.0930
H 0.8240 -2.0213 -0.7035
H -0.7746 -2.4505 -0.0916
H -2.7581 -2.4808 -1.7791
H -2.7695 -2.4776 -4.5341
H 1.0624 -1.5073 -3.2078
H 2.4931 -0.3600 0.7438
H 4.4292 0.8189 -2.5890
H 1.9951 1.2610 -3.2231
H -0.2475 -1.0951 1.6259

Frequencies (harmonic, cm-1): 17, 22, 43, 51, 62, 73, 76, 98, 122, 148, 154, 183, 220, 232, 252, 267, 290, 320, 353, 360, 370, 386, 402, 429, 494, 514, 560, 610, 616, 629, 645, 672, 687, 694, 729, 735, 752, 786, 788, 831, 838, 854, 867, 872, 876, 908, 914, 918, 938, 942, 947, 1001, 1010, 1020, 1034, 1050, 1064, 1077, 1090, 1097, 1126, 1131, 1133, 1138, 1154, 1168, 1196, 1219, 1243, 1260, 1266, 1274, 1282, 1292, 1319, 1331, 1338, 1340, 1358, 1380, 1385, 1390, 1405, 1408, 1415, 1435, 1449, 1470, 1480, 1487, 1496, 1503, 1512, 1525, 1543, 1547, 1615, 1766, 2984, 3028, 3034, 3057, 3062, 3065, 3076, 3092, 3112, 3121, 3137, 3253, 3256, 3277, 3277, 3295, 3468, 3688, 3862
Zero-point energy: 211.5 kcal/mol
Entropy at 298.15 K (vibrations below 60 cm^-1 counted as 60): 615.1 J/(mol K)
Rotational constants (GHz): 0.408, 0.227, 0.163

## O=C[C@]1(CCO)CO[C@H]2CCC[C@H]2C[C@H]1O, C12H20O4

36
C12H20O4
O -2.0435 -3.5575 -0.3439
C -1.8725 -2.4244 -0.7227
C -0.8170 -1.4824 -0.1705
C 0.2615 -2.2720 0.5811
C 1.1124 -3.2532 -0.2077
O 2.0906 -2.6279 -1.0472
C -1.5572 -0.6107 0.8625
O -0.7223 0.3581 1.4595
C -0.7669 1.6370 0.8468
C -0.1619 2.6532 1.8122
C 0.4756 3.7030 0.9092
C 1.1045 2.8448 -0.1850
C 0.0506 1.7650 -0.4736
C 0.6643 0.4681 -0.9830
C -0.3546 -0.6091 -1.3509
O 0.0800 -1.4165 -2.4301
H -2.5305 -1.9851 -1.4946
H -0.2587 -2.8562 1.3433
H 0.9064 -1.5727 1.1180
H 1.6153 -3.9276 0.4871
H 0.5000 -3.8553 -0.8730
H 2.7067 -2.1485 -0.4901
H -2.4254 -0.1263 0.3992
H -1.9172 -1.2561 1.6651
H -1.8168 1.8796 0.6493
H 0.6125 2.1392 2.3852
H -0.8943 3.0462 2.5142
H -0.2912 4.3532 0.4819
H 1.1931 4.3343 1.4301
H 1.3818 3.4030 -1.0781
H 2.0107 2.3725 0.2042
H -0.6255 2.1409 -1.2469
H 1.2257 0.6931 -1.8921
H 1.3791 0.0911 -0.2490
H -1.2493 -0.1040 -1.7339
H 0.9340 -1.7969 -2.1766

Frequencies (harmonic, cm-1): 29, 66, 80, 92, 149, 178, 207, 208, 245, 257, 259, 274, 298, 308, 323, 347, 360, 398, 463, 506, 521, 552, 568, 602, 625, 669, 729, 751, 784, 860, 873, 886, 907, 922, 938, 952, 966, 989, 1012, 1026, 1038, 1046, 1056, 1079, 1094, 1103, 1130, 1144, 1162, 1168, 1187, 1206, 1215, 1223, 1252, 1272, 1292, 1301, 1318, 1331, 1337, 1346, 1350, 1362, 1366, 1374, 1378, 1389, 1397, 1409, 1422, 1424, 1437, 1470, 1471, 1490, 1492, 1499, 1502, 1514, 1519, 1774, 2928, 2991, 2997, 3003, 3026, 3031, 3038, 3041, 3043, 3051, 3052, 3076, 3084, 3089, 3100, 3107, 3117, 3138, 3660, 3842
Zero-point energy: 198.6 kcal/mol
Entropy at 298.15 K (vibrations below 60 cm^-1 counted as 60): 509.2 J/(mol K)
Rotational constants (GHz): 0.935, 0.357, 0.317